Conformers, computed (isolated molecules, atoms numbered as in the SMILES, hydrogens last, machine-learned potential, ±0.1 kcal/mol):

NN[C@H]1C[C@@H](NC(=O)c2ccncn2)C1:

{"conformer": "1", "shape": "H16-N1-N2-C3 84°; N1-N2-C3-C4 63°; C4-C5-N6-C7 54°; C5-N6-C7-O8 -1°; N6-C7-C9-C10 -180°", "delta_e_kcal_per_mol": 0.00}
{"conformer": "2", "shape": "H16-N1-N2-C3 150°; N1-N2-C3-C4 -63°; C4-C5-N6-C7 -142°; C5-N6-C7-O8 1°; N6-C7-C9-C10 -179°", "delta_e_kcal_per_mol": 0.05}
{"conformer": "3", "shape": "H16-N1-N2-C3 92°; N1-N2-C3-C4 -45°; C4-C5-N6-C7 -115°; C5-N6-C7-O8 -2°; N6-C7-C9-C10 178°", "delta_e_kcal_per_mol": 0.06}
{"conformer": "4", "shape": "H16-N1-N2-C3 88°; N1-N2-C3-C4 -170°; C4-C5-N6-C7 53°; C5-N6-C7-O8 1°; N6-C7-C9-C10 -180°", "delta_e_kcal_per_mol": 0.09}
{"conformer": "5", "shape": "H16-N1-N2-C3 -86°; N1-N2-C3-C4 -168°; C4-C5-N6-C7 -157°; C5-N6-C7-O8 2°; N6-C7-C9-C10 -179°", "delta_e_kcal_per_mol": 0.14}

NN[C@H]1C[C@H](NC(=O)c2ccncn2)C1:

{"conformer": "1", "shape": "H16-N1-N2-C3 -87°; N1-N2-C3-C4 81°; C4-C5-N6-C7 114°; C5-N6-C7-O8 1°; N6-C7-C9-C10 -179°", "delta_e_kcal_per_mol": 0.00}
{"conformer": "2", "shape": "H16-N1-N2-C3 -86°; N1-N2-C3-C4 82°; C4-C5-N6-C7 159°; C5-N6-C7-O8 -1°; N6-C7-C9-C10 179°", "delta_e_kcal_per_mol": 0.07}
{"conformer": "3", "shape": "H16-N1-N2-C3 -85°; N1-N2-C3-C4 -173°; C4-C5-N6-C7 124°; C5-N6-C7-O8 0°; N6-C7-C9-C10 -179°", "delta_e_kcal_per_mol": 0.50}
{"conformer": "4", "shape": "H16-N1-N2-C3 -151°; N1-N2-C3-C4 -44°; C4-C5-N6-C7 75°; C5-N6-C7-O8 -3°; N6-C7-C9-C10 -179°", "delta_e_kcal_per_mol": 1.13}
{"conformer": "5", "shape": "H16-N1-N2-C3 -154°; N1-N2-C3-C4 -45°; C4-C5-N6-C7 69°; C5-N6-C7-O8 0°; N6-C7-C9-C10 179°", "delta_e_kcal_per_mol": 1.75}

N/N=C/C(F)F:

{"conformer": "1", "shape": "H7-N1-N2-C3 -28°; N2-C3-C4-F5 121°", "delta_e_kcal_per_mol": 0.00}
{"conformer": "2", "shape": "H7-N1-N2-C3 -28°; N2-C3-C4-F5 -37°", "delta_e_kcal_per_mol": 3.06}